Enthalpies of homolysis, calculated (gas phase, 298.15 K, ±0.5 kcal/mol)

CC(=O)CC1CC=CC(=O)C1

bond	radicals formed	enthalpy of homolysis (kcal/mol)
C-H	CC(=O)CC1[CH]C=CC(=O)C1 + hydrogen atom, [H]	82.9
C-C	[CH2]C(C)=O + O=C1C=CC[CH]C1	83.1
C-C	acetyl radical, C[C]=O + [CH2]C1CC=CC(=O)C1	84.1
C-C	methyl radical, [CH3] + O=[C]CC1CC=CC(=O)C1	84.9
C-H	CC(=O)[CH]C1CC=CC(=O)C1 + hydrogen atom, [H]	92.8
C-H	CC(=O)CC1[CH]C(=O)C=CC1 + hydrogen atom, [H]	93.1
C-H	[CH2]C(=O)CC1CC=CC(=O)C1 + hydrogen atom, [H]	96.4
C-H	CC(=O)C[C]1CC=CC(=O)C1 + hydrogen atom, [H]	96.4
C-H	CC(=O)CC1C[C]=CC(=O)C1 + hydrogen atom, [H]	108.3
C-H	CC(=O)CC1CC=[C]C(=O)C1 + hydrogen atom, [H]	113.1

CC(=O)NC1CC=CC(=O)C1

bond	radicals formed	enthalpy of homolysis (kcal/mol)
C-H	CC(=O)NC1[CH]C=CC(=O)C1 + hydrogen atom, [H]	84.5
C-C	methyl radical, [CH3] + O=[C]NC1CC=CC(=O)C1	88.9
C-H	CC(=O)NC1[CH]C(=O)C=CC1 + hydrogen atom, [H]	93.9
C-H	CC(=O)N[C]1CC=CC(=O)C1 + hydrogen atom, [H]	94.2
C-N	CC([NH])=O + O=C1C=CC[CH]C1	95.4
C-N	acetyl radical, C[C]=O + [NH]C1CC=CC(=O)C1	96.5
C-H	[CH2]C(=O)NC1CC=CC(=O)C1 + hydrogen atom, [H]	98.5
N-H	CC(=O)[N]C1CC=CC(=O)C1 + hydrogen atom, [H]	107.8
C-H	CC(=O)NC1C[C]=CC(=O)C1 + hydrogen atom, [H]	108.2
C-H	CC(=O)NC1CC=[C]C(=O)C1 + hydrogen atom, [H]	113.0

CC(=O)OC1CC=CC(=O)C1

bond	radicals formed	enthalpy of homolysis (kcal/mol)
C-H	CC(=O)OC1[CH]C=CC(=O)C1 + hydrogen atom, [H]	84.3
C-O	CC([O])=O + O=C1C=CC[CH]C1	89.2
C-H	CC(=O)OC1[CH]C(=O)C=CC1 + hydrogen atom, [H]	94.3
C-C	methyl radical, [CH3] + O=[C]OC1CC=CC(=O)C1	94.7
C-H	[CH2]C(=O)OC1CC=CC(=O)C1 + hydrogen atom, [H]	98.5
C-H	CC(=O)O[C]1CC=CC(=O)C1 + hydrogen atom, [H]	99.1
C-O	acetyl radical, C[C]=O + [O]C1CC=CC(=O)C1	100.9
C-H	CC(=O)OC1C[C]=CC(=O)C1 + hydrogen atom, [H]	108.6
C-H	CC(=O)OC1CC=[C]C(=O)C1 + hydrogen atom, [H]	113.2

CC(C)C1CC=CC(=O)C1

bond	radicals formed	enthalpy of homolysis (kcal/mol)
C-H	CC(C)C1[CH]C=CC(=O)C1 + hydrogen atom, [H]	82.9
C-C	isopropyl radical, C[CH]C + O=C1C=CC[CH]C1	85.5
C-C	methyl radical, [CH3] + C[CH]C1CC=CC(=O)C1	87.5
C-H	CC(C)C1[CH]C(=O)C=CC1 + hydrogen atom, [H]	92.7
C-H	CC(C)[C]1CC=CC(=O)C1 + hydrogen atom, [H]	96.6
C-H	C[C](C)C1CC=CC(=O)C1 + hydrogen atom, [H]	96.6
C-H	[CH2]C(C)C1CC=CC(=O)C1 + hydrogen atom, [H]	101.3
C-H	CC(C)C1C[C]=CC(=O)C1 + hydrogen atom, [H]	108.1
C-H	CC(C)C1CC=[C]C(=O)C1 + hydrogen atom, [H]	113.0

CC1CC=CC(=O)C1

bond	radicals formed	enthalpy of homolysis (kcal/mol)
C-H	CC1[CH]C=CC(=O)C1 + hydrogen atom, [H]	83.4
C-C	methyl radical, [CH3] + O=C1C=CC[CH]C1	88.9
C-H	CC1[CH]C(=O)C=CC1 + hydrogen atom, [H]	93.2
C-H	C[C]1CC=CC(=O)C1 + hydrogen atom, [H]	96.8
C-H	[CH2]C1CC=CC(=O)C1 + hydrogen atom, [H]	102.1
C-H	CC1C[C]=CC(=O)C1 + hydrogen atom, [H]	108.3
C-H	CC1CC=[C]C(=O)C1 + hydrogen atom, [H]	113.0

CN(C)C1CC=CC(=O)C1

bond	radicals formed	enthalpy of homolysis (kcal/mol)
C-N	methyl radical, [CH3] + C[N]C1CC=CC(=O)C1	77.0
C-N	C[N]C + O=C1C=CC[CH]C1	77.3
C-H	CN(C)C1[CH]C=CC(=O)C1 + hydrogen atom, [H]	82.8
C-H	CN(C)[C]1CC=CC(=O)C1 + hydrogen atom, [H]	91.3
C-H	[CH2]N(C)C1CC=CC(=O)C1 + hydrogen atom, [H]	93.3
C-H	CN(C)C1[CH]C(=O)C=CC1 + hydrogen atom, [H]	93.3
C-H	CN(C)C1C[C]=CC(=O)C1 + hydrogen atom, [H]	108.2
C-H	CN(C)C1CC=[C]C(=O)C1 + hydrogen atom, [H]	113.2

COC(=O)C1CC=CC(=O)C1

bond	radicals formed	enthalpy of homolysis (kcal/mol)
C-H	COC(=O)C1[CH]C=CC(=O)C1 + hydrogen atom, [H]	83.9
C-O	methyl radical, [CH3] + [O]C(=O)C1CC=CC(=O)C1	88.7
C-H	COC(=O)[C]1CC=CC(=O)C1 + hydrogen atom, [H]	90.6
C-C	CO[C]=O + O=C1C=CC[CH]C1	91.5
C-H	COC(=O)C1[CH]C(=O)C=CC1 + hydrogen atom, [H]	93.7
C-H	[CH2]OC(=O)C1CC=CC(=O)C1 + hydrogen atom, [H]	99.6
C-O	methoxy radical, C[O] + O=[C]C1CC=CC(=O)C1	100.8
C-H	COC(=O)C1C[C]=CC(=O)C1 + hydrogen atom, [H]	108.7
C-H	COC(=O)C1CC=[C]C(=O)C1 + hydrogen atom, [H]	113.3

COC1CC=CC(=O)C1

bond	radicals formed	enthalpy of homolysis (kcal/mol)
C-H	COC1[CH]C=CC(=O)C1 + hydrogen atom, [H]	84.3
C-O	methyl radical, [CH3] + [O]C1CC=CC(=O)C1	84.6
C-O	methoxy radical, C[O] + O=C1C=CC[CH]C1	85.8
C-H	COC1[CH]C(=O)C=CC1 + hydrogen atom, [H]	94.3
C-H	CO[C]1CC=CC(=O)C1 + hydrogen atom, [H]	94.8
C-H	[CH2]OC1CC=CC(=O)C1 + hydrogen atom, [H]	96.0
C-H	COC1C[C]=CC(=O)C1 + hydrogen atom, [H]	108.8
C-H	COC1CC=[C]C(=O)C1 + hydrogen atom, [H]	113.4